Conformers, calculated (gas phase, atoms numbered as in the SMILES, hydrogens last, ±0.1 kcal/mol)

Nc1ccc(/C=C/c2cccc(Br)c2)cc1:

| conformer | shape | relative energy (kcal/mol) |
| --- | --- | --- |
| 1 | H17-N1-C2-C3 -158°; C4-C5-C6-C7 6°; C6-C7-C8-C9 -168° | 0.00 |
| 2 | H17-N1-C2-C3 157°; C4-C5-C6-C7 172°; C6-C7-C8-C9 -13° | 0.06 |

Nc1ccc(/C=C\c2cccc(Br)c2)cc1:

| conformer | shape | relative energy (kcal/mol) |
| --- | --- | --- |
| 1 | H17-N1-C2-C3 156°; C4-C5-C6-C7 -144°; C6-C7-C8-C9 -143° | 0.00 |
| 2 | H17-N1-C2-C3 155°; C4-C5-C6-C7 35°; C6-C7-C8-C9 -141° | 0.13 |
| 3 | H17-N1-C2-C3 156°; C4-C5-C6-C7 38°; C6-C7-C8-C9 40° | 0.20 |

Nc1ccc(/C=C\c2cccc([C@@H]3CO3)c2)cc1:

| conformer | shape | relative energy (kcal/mol) |
| --- | --- | --- |
| 1 | H19-N1-C2-C3 -157°; C4-C5-C6-C7 -44°; C6-C7-C8-C9 141°; C11-C12-C13-C14 -134° | 0.00 |
| 2 | H19-N1-C2-C3 -27°; C4-C5-C6-C7 144°; C6-C7-C8-C9 141°; C11-C12-C13-C14 44° | 0.54 |
| 3 | H19-N1-C2-C3 -26°; C4-C5-C6-C7 -147°; C6-C7-C8-C9 -139°; C11-C12-C13-C14 50° | 0.57 |
| 4 | H19-N1-C2-C3 -157°; C4-C5-C6-C7 36°; C6-C7-C8-C9 42°; C11-C12-C13-C14 48° | 0.92 |

O=C(O)/C=C/c1cccc(-c2ccncc2)c1:

| conformer | shape | relative energy (kcal/mol) |
| --- | --- | --- |
| 1 | O1-C2-O3-H18 0°; O1-C2-C4-C5 0°; C4-C5-C6-C7 -179°; C9-C10-C11-C12 38° | 0.00 |
| 2 | O1-C2-O3-H18 0°; O1-C2-C4-C5 0°; C4-C5-C6-C7 3°; C9-C10-C11-C12 -37° | 0.02 |
| 3 | O1-C2-O3-H18 0°; O1-C2-C4-C5 -180°; C4-C5-C6-C7 -1°; C9-C10-C11-C12 143° | 0.39 |
| 4 | O1-C2-O3-H18 -180°; O1-C2-C4-C5 0°; C4-C5-C6-C7 -173°; C9-C10-C11-C12 39° | 5.56 |

O=C(O)/C=C/c1cccc(CCO)c1:

| conformer | shape | relative energy (kcal/mol) |
| --- | --- | --- |
| 1 | O1-C2-O3-H15 0°; O1-C2-C4-C5 0°; C4-C5-C6-C7 -179°; C9-C10-C11-C12 82°; C10-C11-C12-O13 63° | 0.00 |
| 2 | O1-C2-O3-H15 0°; O1-C2-C4-C5 0°; C4-C5-C6-C7 1°; C9-C10-C11-C12 84°; C10-C11-C12-O13 63° | 0.15 |
| 3 | O1-C2-O3-H15 0°; O1-C2-C4-C5 -1°; C4-C5-C6-C7 3°; C9-C10-C11-C12 92°; C10-C11-C12-O13 179° | 1.07 |
| 4 | O1-C2-O3-H15 0°; O1-C2-C4-C5 0°; C4-C5-C6-C7 2°; C9-C10-C11-C12 -95°; C10-C11-C12-O13 -67° | 1.21 |
| 5 | O1-C2-O3-H15 0°; O1-C2-C4-C5 0°; C4-C5-C6-C7 178°; C9-C10-C11-C12 83°; C10-C11-C12-O13 -176° | 1.24 |

O=C(O)/C=C/c1cccc(Cl)c1:

| conformer | shape | relative energy (kcal/mol) |
| --- | --- | --- |
| 1 | O1-C2-O3-H13 0°; O1-C2-C4-C5 1°; C4-C5-C6-C7 -180° | 0.00 |
| 2 | O1-C2-O3-H13 0°; O1-C2-C4-C5 -180°; C4-C5-C6-C7 180° | 0.44 |